# Isomers of C3H5Cl (calculated, isolated molecules, 298.15 K, ±0.9 kJ/mol)

isomer: relative enthalpy (kJ/mol)
C=C(C)Cl: 0.0
C/C=C\Cl: 7.6
C=CCCl: 18.1
ClC1CC1: 48.8